Enthalpies of isomers, computed (gas phase, 298.15 K)

C9H13NO (±2 kJ/mol):

isomer: enthalpy above the lowest of these (kJ/mol)
- CC(C)(C)c1ccc(O)nc1: 0
- COc1ccccc1CCN: 83
- C=CC/C=C(/C(N)=O)C1CC1: 174
- C=C/C=C(\CN)C(=O)C(=C)C: 196

C13H15NO (±1 kJ/mol):

- CC(=O)N/C=C\[C@H]1C[C@@H]1c1ccccc1: 0
- CC(=O)N/C=C\[C@H]1C[C@H]1c1ccccc1: 3
- CC(=O)N/C=C/[C@H]1C[C@@H]1c1ccccc1: 9
- CC(=O)N/C=C/[C@H]1C[C@H]1c1ccccc1: 10

C10H19NO2 (±1 kJ/mol):

- CC(=O)N[C@H]1CCC[C@@H](C(C)C)O1: 0
- CC(=O)N[C@H]1CCC[C@H](C(C)C)O1: 9

C16H22N2S3 (±1.3 kJ/mol):

- C[C@H]1CCSC[C@@H](SCc2n[nH]c3cccc(S)c23)CC1: 0
- C[C@H]1CCSC[C@H](SCc2n[nH]c3cccc(S)c23)CC1: 3

C7H10N2O3 (±2 kJ/mol):

- NC(=O)N1CC[C@H](C=O)CC1=O: 0
- C=C(C)/C=N/OC(=O)CC(N)=O: 213

C12H18FNO8 (±1.3 kJ/mol):

- C#CCO[C@H]1[C@H](NO)[C@@](O)(OC)O[C@]1(C)[C@H](F)[C@H](O)C(=O)O: 0
- C#CCO[C@H]1[C@H](NO)[C@@](O)(OC)O[C@@]1(C)[C@H](F)[C@@H](O)C(=O)O: 4
- C#CCO[C@H]1[C@H](NO)[C@@](O)(OC)O[C@@]1(C)[C@@H](F)[C@@H](O)C(=O)O: 6
- C#CCO[C@H]1[C@H](NO)[C@@](O)(OC)O[C@@]1(C)[C@H](F)[C@H](O)C(=O)O: 10

C11H20OSi (±1 kJ/mol):

- COC[C@@H]1C=C[C@H]([Si](C)(C)C)C=C1: 0
- COC[C@@H]1C=C[C@@H]([Si](C)(C)C)C=C1: 0

C15H21N3O2S3Si (±1.4 kJ/mol):

- C[Si](C)(C)[C@H]1CCS[C@H](S(=O)(=O)c2cc(S)cc3ncnnc23)C1: 0
- C[Si](C)(C)[C@H]1CCS[C@@H](S(=O)(=O)c2cc(S)cc3ncnnc23)C1: 10